# Computed geometry and vibrations (isolated molecules, Å, at the energy minimum)

## CC(C)c1cc(Cc2ccccc2)[nH]n1, C13H16N2

Frequencies (harmonic, cm-1): 10, 18, 32, 56, 107, 142, 214, 230, 238, 262, 318, 331, 340, 410, 432, 472, 499, 533, 580, 628, 638, 676, 712, 722, 736, 788, 802, 834, 862, 909, 930, 933, 943, 975, 990, 995, 1008, 1019, 1042, 1050, 1066, 1100, 1142, 1155, 1170, 1173, 1197, 1199, 1206, 1232, 1295, 1326, 1336, 1341, 1353, 1364, 1401, 1419, 1445, 1479, 1486, 1490, 1493, 1497, 1508, 1512, 1529, 1534, 1610, 1633, 1654, 3029, 3031, 3044, 3059, 3090, 3101, 3108, 3117, 3119, 3172, 3174, 3188, 3198, 3209, 3252, 3664
Zero-point energy: 695.7 kJ/mol
Entropy at 298.15 K (vibrations below 60 cm^-1 counted as 60): 494.0 J/(mol K)
Rotational constants (GHz): 1.847, 0.254, 0.249

31
CC(C)c1cc(Cc2ccccc2)[nH]n1
H 0.206 1.696 5.673
C -0.908 -0.681 -1.696
C 1.039 0.106 4.496
N -0.619 -0.596 0.401
H -2.232 0.222 -4.740
C 0.571 -0.209 -0.109
C -0.920 -2.003 -3.807
H 0.014 3.245 3.751
C -1.610 -0.907 -2.998
H -0.877 -0.628 1.371
H 2.394 -0.757 0.839
C 0.423 -0.253 -1.479
C 0.522 1.380 4.689
C -1.695 0.387 -3.805
C 1.748 0.119 0.758
H 2.331 0.897 0.265
N -1.539 -0.882 -0.543
H 1.854 -1.289 3.081
H 0.728 2.522 1.502
H -0.875 -2.935 -3.245
H 0.101 -1.710 -4.056
C 0.414 2.251 3.607
C 1.448 -0.296 3.227
H 1.127 -0.575 5.331
H 1.173 -0.013 -2.213
H -1.454 -2.187 -4.740
C 0.820 1.846 2.343
H -2.210 1.165 -3.243
H -2.620 -1.234 -2.749
C 1.345 0.568 2.140
H -0.697 0.752 -4.052

## CC(C)c1cc([N+](=O)[O-])[nH]n1, C6H9N3O2

Frequencies (harmonic, cm-1): 20, 80, 110, 131, 211, 234, 240, 270, 317, 424, 425, 492, 543, 548, 647, 666, 731, 765, 832, 843, 908, 935, 977, 985, 1035, 1063, 1143, 1143, 1173, 1205, 1288, 1324, 1352, 1394, 1405, 1423, 1428, 1485, 1494, 1498, 1511, 1518, 1526, 1586, 1605, 3034, 3035, 3064, 3107, 3114, 3122, 3124, 3285, 3669
Zero-point energy: 415.6 kJ/mol
Entropy at 298.15 K (vibrations below 60 cm^-1 counted as 60): 421.2 J/(mol K)
Rotational constants (GHz): 2.667, 0.602, 0.549

20
CC(C)c1cc([N+](=O)[O-])[nH]n1
C 0.627 -0.025 0.884
H 1.517 0.556 -1.901
C -0.384 -0.276 -0.069
H 0.776 -0.947 -2.455
H -1.222 -2.307 2.101
C -0.829 1.878 -1.235
H 1.443 0.672 0.852
H -1.684 2.069 -0.589
N -0.769 -1.594 1.557
N 0.971 -1.134 3.156
H -1.019 2.339 -2.204
H 0.439 0.571 -3.295
N -1.222 -1.229 0.352
H -1.473 -0.079 -1.834
O 0.468 -1.989 3.879
C -0.584 0.380 -1.399
H 0.043 2.366 -0.797
C 0.328 -0.897 1.901
O 1.966 -0.476 3.413
C 0.608 0.120 -2.318

## CCc1cc(-c2ccc(C)cc2)n[nH]1, C12H14N2

Frequencies (harmonic, cm-1): 10, 22, 33, 67, 91, 153, 190, 232, 288, 306, 328, 370, 409, 415, 476, 496, 522, 598, 649, 659, 691, 706, 730, 788, 812, 816, 838, 856, 963, 964, 990, 992, 1007, 1039, 1052, 1064, 1077, 1092, 1117, 1131, 1176, 1203, 1224, 1245, 1272, 1300, 1314, 1337, 1382, 1417, 1417, 1423, 1452, 1475, 1488, 1496, 1500, 1506, 1507, 1518, 1574, 1612, 1630, 1668, 3031, 3037, 3047, 3064, 3103, 3125, 3126, 3129, 3170, 3170, 3192, 3209, 3270, 3678
Zero-point energy: 619.2 kJ/mol
Entropy at 298.15 K (vibrations below 60 cm^-1 counted as 60): 481.0 J/(mol K)
Rotational constants (GHz): 2.202, 0.302, 0.267

28
CCc1cc(-c2ccc(C)cc2)n[nH]1
C 0.222 -0.387 -0.855
H -2.878 2.918 2.541
H -1.981 2.430 4.804
C 2.465 -1.263 -1.093
C -0.043 -0.790 -2.167
C 3.268 -2.320 -3.238
C -2.541 1.908 2.785
H 0.097 0.676 1.959
H -3.426 1.353 3.102
H 1.720 -0.336 0.685
C 1.489 -0.634 -0.329
C -0.815 0.273 -0.054
C 0.935 -1.417 -2.922
N -2.019 0.514 -0.570
H 0.708 -1.727 -3.935
H 2.842 -3.092 -3.876
H 4.034 -2.777 -2.613
H 3.441 -1.447 -0.662
C -1.975 1.269 1.559
C 2.207 -1.664 -2.401
N -2.697 1.115 0.424
H -1.206 0.965 4.203
H -3.647 1.392 0.262
C -0.738 0.731 1.285
H -1.024 -0.609 -2.580
C -1.536 1.965 3.926
H -0.660 2.545 3.643
H 3.759 -1.591 -3.885

## CCc1cc(-c2ccco2)n[nH]1, C9H10N2O

Frequencies (harmonic, cm-1): 18, 46, 90, 112, 156, 214, 304, 320, 370, 423, 476, 530, 607, 658, 664, 713, 724, 744, 785, 815, 828, 881, 900, 907, 974, 984, 1026, 1046, 1063, 1091, 1097, 1110, 1168, 1197, 1235, 1263, 1266, 1323, 1360, 1406, 1417, 1437, 1455, 1493, 1503, 1505, 1514, 1556, 1615, 1667, 3042, 3045, 3095, 3122, 3128, 3260, 3272, 3276, 3292, 3676
Zero-point energy: 468.1 kJ/mol
Entropy at 298.15 K (vibrations below 60 cm^-1 counted as 60): 427.8 J/(mol K)
Rotational constants (GHz): 3.073, 0.461, 0.417

22
CCc1cc(-c2ccco2)n[nH]1
H -1.074 3.056 -3.564
C -0.126 -0.593 1.469
C -0.377 0.398 0.546
C 1.343 -0.305 3.485
H -0.425 -1.537 3.343
C -0.562 0.965 -4.164
H -0.753 0.180 3.325
H 2.047 -1.052 3.118
H 1.691 0.671 3.152
H 1.360 -0.325 4.573
C -0.386 0.363 -2.024
H -0.031 -1.142 -3.544
C -0.279 -0.128 -3.287
H -0.573 0.957 -5.240
N 0.149 -1.704 0.744
C -0.817 2.031 -3.368
C -0.065 -0.581 2.959
H -0.633 1.424 0.741
H 0.362 -2.620 1.093
N 0.092 -1.514 -0.586
O -0.715 1.685 -2.057
C -0.227 -0.227 -0.712